Calculated bond strengths (isolated molecules, 298.15 K, from a machine-learned potential, ±2 kJ/mol):

**NC(=O)c1ccc(C=O)nc1**

bond: radicals formed | bond dissociation enthalpy (kJ/mol)
C-N: [NH2] (amino radical) + O=[C]c1ccc(C=O)nc1 | 415
C-C: N[C]=O + O=Cc1cc[c]cn1 | 420
C-C: NC(=O)c1cc[c]nc1 + [CH]=O (formyl radical) | 392
N-H: [NH]C(=O)c1ccc(C=O)nc1 + [H] (hydrogen atom) | 466
C-H: NC(=O)c1[c]cc(C=O)nc1 + [H] (hydrogen atom) | 464
C-H: NC(=O)c1c[c]c(C=O)nc1 + [H] (hydrogen atom) | 483
C-H: NC(=O)c1ccc([C]=O)nc1 + [H] (hydrogen atom) | 391
C-H: NC(=O)c1[c]nc(C=O)cc1 + [H] (hydrogen atom) | 441

**NC(=O)c1ccc(CO)nc1**

C-N: [NH2] (amino radical) + O=[C]c1ccc(CO)nc1 | 413
C-C: N[C]=O + OCc1cc[c]cn1 | 424
C-C: NC(=O)c1cc[c]nc1 + [CH2]O | 411
C-O: [CH2]c1ccc(C(N)=O)cn1 + [OH] (hydroxyl radical) | 352
N-H: [NH]C(=O)c1ccc(CO)nc1 + [H] (hydrogen atom) | 464
C-H: NC(=O)c1[c]cc(CO)nc1 + [H] (hydrogen atom) | 465
C-H: NC(=O)c1c[c]c(CO)nc1 + [H] (hydrogen atom) | 475
C-H: NC(=O)c1ccc([CH]O)nc1 + [H] (hydrogen atom) | 329
O-H: NC(=O)c1ccc(C[O])nc1 + [H] (hydrogen atom) | 446
C-H: NC(=O)c1[c]nc(CO)cc1 + [H] (hydrogen atom) | 443

**NC(=O)c1ccc(Cc2ccccc2)cn1**

C-N: [NH2] (amino radical) + O=[C]c1ccc(Cc2ccccc2)cn1 | 438
C-C: N[C]=O + [c]1ccc(Cc2ccccc2)cn1 | 420
C-C: NC(=O)c1cc[c]cn1 + [CH2]c1ccccc1 (benzyl radical) | 385
C-C: [CH2]c1ccc(C(N)=O)nc1 + [c]1ccccc1 (phenyl radical) | 378
N-H: [NH]C(=O)c1ccc(Cc2ccccc2)cn1 + [H] (hydrogen atom) | 486
C-H: NC(=O)c1[c]cc(Cc2ccccc2)cn1 + [H] (hydrogen atom) | 483
C-H: NC(=O)c1c[c]c(Cc2ccccc2)cn1 + [H] (hydrogen atom) | 471
C-H: NC(=O)c1ccc([CH]c2ccccc2)cn1 + [H] (hydrogen atom) | 346
C-H: NC(=O)c1ccc(Cc2[c]cccc2)cn1 + [H] (hydrogen atom) | 471
C-H: NC(=O)c1ccc(Cc2c[c]ccc2)cn1 + [H] (hydrogen atom) | 471
C-H: NC(=O)c1ccc(Cc2cc[c]cc2)cn1 + [H] (hydrogen atom) | 473
C-H: NC(=O)c1ccc(Cc2ccccc2)[c]n1 + [H] (hydrogen atom) | 451

**NC(=O)c1ccc(Cl)nc1**

C-N: [NH2] (amino radical) + O=[C]c1ccc(Cl)nc1 | 414
C-C: N[C]=O + Clc1cc[c]cn1 | 425
C-Cl: NC(=O)c1cc[c]nc1 + [Cl] (chlorine atom) | 389
N-H: [NH]C(=O)c1ccc(Cl)nc1 + [H] (hydrogen atom) | 465
C-H: NC(=O)c1[c]cc(Cl)nc1 + [H] (hydrogen atom) | 467
C-H: NC(=O)c1c[c]c(Cl)nc1 + [H] (hydrogen atom) | 480
C-H: NC(=O)c1[c]nc(Cl)cc1 + [H] (hydrogen atom) | 443